Distorted molecules: calculated positions (Å), displacements from the relaxed shape (Å), forces (eV/Å, ±0.009) and work on the way back, half of force times distance (eV); atoms in the order of the SMILES, hydrogens last

CC(=O)O[C@H]1C(=O)NC(=O)[C@@H]1CO

atom x y z dx dy dz Fx Fy Fz work
C1 1.11 -3.26 0.75 0.10 -0.02 -0.05 -4.96 3.29 3.71 0.37
C2 0.46 -2.00 0.09 -0.03 0.01 -0.04 11.21 -3.01 8.01 0.34
O3 -0.40 -1.91 -0.59 0.04 0.05 0.05 -10.62 0.32 -7.82 0.40
O4 1.23 -0.98 0.44 0.04 -0.06 -0.05 -0.25 3.50 -0.46 0.10
C5 0.76 0.26 -0.25 -0.04 -0.03 -0.11 0.64 0.74 3.88 0.24
C6 0.71 0.15 -1.69 -0.05 -0.02 -0.02 5.52 -2.49 -0.91 0.10
O7 1.64 -0.37 -2.34 0.09 0.01 0.04 -2.55 0.94 0.43 0.10
N8 -0.32 0.85 -2.06 0.01 -0.06 0.02 -3.85 2.98 0.76 0.10
C9 -1.14 1.45 -1.03 0.00 0.10 0.02 0.22 -2.25 -1.60 0.13
O10 -2.16 2.08 -1.05 -0.04 0.03 0.14 -0.16 0.98 -1.43 0.08
C11 -0.60 0.90 0.13 -0.04 0.05 -0.13 1.04 -2.04 6.66 0.50
C12 -0.57 2.04 1.33 -0.06 0.07 0.04 6.35 -2.97 -2.13 0.34
O13 -1.72 2.40 1.71 0.08 0.01 0.05 -7.38 2.10 -2.11 0.34
H14 2.10 -3.32 0.68 0.04 0.04 0.12 3.48 -0.49 -0.79 -0.01
H15 0.85 -3.18 1.92 -0.08 -0.05 0.04 0.76 0.23 -2.29 0.08
H16 0.46 -4.01 0.51 0.02 0.09 0.04 -0.77 -2.70 -1.24 0.15
H17 1.51 1.04 0.04 -0.09 0.05 -0.06 -0.07 -0.85 -0.40 0.01
H18 -0.55 1.07 -2.94 0.01 0.01 0.11 -0.59 0.60 -4.12 0.23
H19 -1.27 0.10 0.60 -0.06 0.04 -0.02 0.61 1.06 -0.99 -0.01
H20 0.02 2.86 0.87 -0.07 0.05 -0.03 0.26 0.03 0.30 0.01
H21 0.04 1.59 2.19 0.06 -0.02 0.00 -0.69 0.62 -1.12 0.03
H22 -2.28 2.59 0.77 0.00 0.00 -0.08 1.80 -0.59 3.65 0.15

Sum of the work: 3.78 eV. Energy above the relaxed shape: 3.74 eV

O=[N+]([O-])/C=[O+]/[O-]

atom x y z dx dy dz Fx Fy Fz work
O1 -1.03 -0.71 1.91 -0.09 0.02 0.23 2.27 -0.34 -5.70 0.76
N2 -0.49 -0.83 0.54 0.00 0.00 0.00 -1.46 0.18 3.62 0.00
O3 -0.51 -1.82 -0.17 0.00 0.00 0.00 -0.21 0.73 1.08 0.00
C4 0.10 0.37 0.04 0.00 0.00 0.00 -0.58 -0.35 1.10 0.00
O5 0.59 0.32 -1.13 0.00 0.00 0.00 -0.02 -0.24 -0.15 0.00
O6 1.14 1.43 -1.61 0.00 0.00 0.00 0.00 0.05 0.04 0.00
H7 0.12 1.26 0.65 0.00 0.00 0.00 0.00 -0.02 0.00 0.00

Sum of the work: 0.76 eV. Energy above the relaxed shape: 1.03 eV

C=C(C)C(=N)COC

atom x y z dx dy dz Fx Fy Fz work
C1 -1.89 -0.93 0.74 0.00 0.00 0.00 0.01 0.01 0.03 0.00
C2 -0.99 -1.27 -0.18 0.00 0.00 0.00 -0.01 -0.01 0.02 0.00
C3 -1.12 -2.52 -1.00 0.00 0.00 0.00 0.02 0.00 -0.02 0.00
C4 0.19 -0.43 -0.46 0.00 0.00 0.00 -0.18 0.15 -0.03 0.00
N5 1.02 -0.80 -1.35 0.00 0.00 0.00 0.03 0.00 0.03 0.00
C6 0.36 0.85 0.34 0.00 0.00 0.00 -2.20 1.92 -0.59 0.00
O7 1.54 1.50 -0.07 0.00 0.00 0.00 -0.40 -0.06 0.10 0.00
C8 1.75 2.69 0.65 0.00 0.00 0.00 0.04 0.05 0.03 0.00
H9 -1.81 -0.03 1.34 0.00 0.00 0.00 -0.01 -0.01 -0.03 0.00
H10 -2.75 -1.56 0.93 0.00 0.00 0.00 0.00 -0.02 0.00 0.00
H11 -2.01 -3.07 -0.72 0.00 0.00 0.00 0.00 0.00 0.01 0.00
H12 -1.16 -2.29 -2.06 0.00 0.00 0.00 0.00 0.00 0.01 0.00
H13 -0.24 -3.16 -0.86 0.00 0.00 0.00 -0.02 0.00 0.00 0.00
H14 1.77 -0.11 -1.41 0.00 0.00 0.00 0.00 0.01 -0.02 0.00
H15 -0.68 1.63 0.16 -0.17 0.13 -0.03 2.91 -2.18 0.54 0.40
H16 0.41 0.61 1.41 0.00 0.00 0.00 -0.18 0.18 -0.04 0.00
H17 0.93 3.40 0.48 0.00 0.00 0.00 -0.01 -0.04 -0.01 0.00
H18 2.67 3.13 0.29 0.00 0.00 0.00 0.01 -0.02 -0.01 0.00
H19 1.83 2.50 1.72 0.00 0.00 0.00 -0.01 0.00 -0.01 0.00

Sum of the work: 0.40 eV. Energy above the relaxed shape: 0.50 eV

N#C[C@H]1C(=O)N[C@H]1[C@H]1CO1

atom x y z dx dy dz Fx Fy Fz work
N1 -0.07 -2.74 -1.20 -0.03 0.03 -0.01 0.24 -0.40 -0.33 0.01
C2 -0.41 -2.02 -0.36 -0.02 0.00 0.02 -0.05 -0.21 -0.44 0.00
C3 -0.85 -1.07 0.60 -0.05 -0.03 -0.01 0.49 1.45 1.25 0.04
C4 0.00 -1.02 1.95 -0.02 -0.01 0.02 -0.15 0.60 -1.27 0.01
O5 0.26 -1.80 2.80 0.03 -0.01 -0.01 0.02 -0.19 0.46 0.00
N6 0.37 0.28 1.66 -0.02 0.00 -0.03 0.43 -0.51 1.57 0.03
C7 -0.30 0.43 0.41 -0.01 0.01 0.00 -0.54 -0.49 -1.11 0.00
C8 0.64 0.65 -0.75 0.02 -0.01 0.00 -1.66 0.68 0.50 0.02
C9 0.13 1.37 -1.91 -0.01 -0.01 0.02 0.32 0.45 0.07 0.00
O10 0.97 2.03 -0.95 0.01 0.00 0.00 0.04 -0.22 0.01 0.00
H11 -1.91 -1.12 0.78 -0.04 -0.01 -0.01 -0.09 -0.01 -0.03 0.00
H12 0.94 0.91 2.20 0.00 -0.01 -0.03 -0.16 -0.08 -0.22 0.00
H13 -1.11 1.18 0.41 -0.02 0.02 -0.01 0.30 -0.21 -0.04 0.00
H14 1.41 -0.05 -0.86 -0.03 -0.01 0.00 0.88 -0.59 -0.12 0.01
H15 0.62 1.22 -2.86 0.00 0.01 0.02 -0.10 -0.09 -0.29 0.00
H16 -0.89 1.75 -1.93 -0.01 0.02 0.03 0.02 -0.19 -0.02 0.00

Sum of the work: 0.13 eV. Energy above the relaxed shape: 0.13 eV

CN(C)/C=C\[C@H]1C[C@@H]1CN

atom x y z dx dy dz Fx Fy Fz work
C1 2.00 0.58 -0.42 -0.06 -0.01 -0.07 1.59 0.66 5.53 0.24
N2 1.91 -0.63 -1.15 -0.05 0.00 -0.03 1.69 1.80 2.00 0.07
C3 2.83 -0.62 -2.18 -0.05 0.05 0.06 1.87 -1.90 -5.91 0.27
C4 0.70 -1.05 -1.42 -0.01 0.13 -0.04 -4.90 -2.49 -0.27 0.13
C5 -0.57 -0.67 -0.89 -0.04 0.18 0.07 5.55 -11.37 -8.90 1.45
C6 -0.99 0.24 -0.11 0.05 -0.02 0.02 -5.16 6.31 6.03 0.13
C7 -2.47 0.52 -0.23 0.04 -0.08 0.00 2.39 6.29 4.17 0.20
C8 -1.88 0.06 1.16 0.10 0.11 0.15 -4.23 -12.81 -16.06 2.12
C9 -1.91 0.74 2.20 -0.04 -0.02 -0.08 -0.95 7.93 12.98 0.58
N10 -0.85 0.35 3.11 0.00 0.03 -0.11 2.81 -1.70 2.18 0.15
H11 1.74 1.49 -0.87 0.08 0.03 0.01 -1.22 0.85 -1.12 0.04
H12 3.08 0.84 -0.13 -0.03 0.06 0.01 -1.16 -1.02 -0.42 0.02
H13 1.47 0.53 0.71 -0.07 0.06 0.11 1.22 -0.12 -3.15 0.22
H14 2.48 0.09 -3.09 -0.18 0.00 -0.10 1.24 -0.54 2.14 0.22
H15 3.92 -0.55 -1.86 0.02 -0.04 0.02 -1.76 0.40 -0.47 0.03
H16 2.77 -1.62 -2.87 -0.07 0.03 -0.16 0.12 1.74 2.12 0.15
H17 0.75 -2.00 -2.11 -0.04 0.05 -0.10 -0.52 1.92 1.21 0.00
H18 -1.25 -1.52 -1.37 0.04 0.03 -0.09 0.72 2.22 1.44 0.02
H19 -0.39 1.03 0.17 0.01 -0.07 0.14 1.06 1.79 -0.30 0.08
H20 -2.83 1.61 -0.30 -0.04 -0.03 -0.12 1.08 -1.11 0.52 0.04
H21 -3.09 0.09 -0.85 0.01 0.09 0.06 -2.53 -3.58 -2.69 0.25
H22 -2.38 -1.17 1.06 -0.16 -0.07 -0.09 1.89 3.29 1.28 0.32
H23 -3.03 0.65 2.86 -0.20 -0.12 0.06 3.22 0.56 -1.90 0.41
H24 -1.62 1.82 2.05 0.04 0.02 0.04 -1.13 -0.50 -0.26 0.03
H25 0.16 0.16 2.72 0.12 -0.06 -0.01 -2.98 0.76 0.27 0.20
H26 -1.08 -0.54 3.59 -0.01 0.06 0.03 0.08 0.64 -0.42 -0.01

Sum of the work: 7.37 eV. Energy above the relaxed shape: 7.11 eV

CS(=O)(=O)/C(=C/CC#N)C1CC1

atom x y z dx dy dz Fx Fy Fz work
C1 -1.67 2.09 0.87 0.04 0.05 0.00 -0.98 -0.98 -0.05 0.04
S2 -0.36 2.03 -0.29 0.01 0.00 -0.01 0.59 0.74 2.50 0.01
O3 0.58 3.03 0.15 -0.01 0.01 0.01 0.33 -0.16 -0.32 0.00
O4 -0.93 2.13 -1.57 -0.02 0.04 0.03 -0.60 -0.15 -1.99 0.03
C5 0.35 0.43 -0.03 0.01 0.01 0.00 -1.16 -0.21 -0.07 0.01
C6 1.63 0.41 0.31 0.00 0.02 0.01 -0.16 -1.98 0.00 0.02
C7 2.38 -0.89 0.51 -0.01 0.01 0.01 -0.25 -0.77 -0.87 0.01
C8 1.87 -1.67 1.67 0.01 -0.01 0.03 2.45 3.35 -5.35 0.08
N9 1.43 -2.20 2.53 0.01 0.04 -0.01 -2.42 -3.08 4.91 0.10
C10 -0.55 -0.77 -0.13 -0.03 0.01 0.04 1.03 1.54 -4.04 0.09
C11 -1.58 -0.91 -1.28 -0.01 0.02 -0.04 0.75 -0.35 1.54 0.04
C12 -0.31 -1.69 -1.33 0.00 0.04 -0.01 -1.12 -2.61 1.59 0.06
H13 -1.33 1.93 1.89 -0.02 -0.01 0.01 0.29 0.33 0.09 0.00
H14 -2.21 3.01 0.72 -0.02 0.00 -0.03 0.26 0.26 0.10 0.00
H15 -2.38 1.28 0.65 0.01 0.04 0.03 0.14 0.02 -0.13 0.00
H16 2.12 1.30 0.43 -0.04 -0.02 0.00 1.04 1.63 0.20 0.04
H17 2.27 -1.53 -0.43 -0.03 0.00 -0.05 0.22 0.79 1.42 0.04
H18 3.45 -0.71 0.69 0.01 0.00 0.02 -0.15 0.01 -0.15 0.00
H19 -0.76 -1.25 0.74 -0.01 0.00 -0.04 -0.63 -1.26 2.45 0.05
H20 -1.65 -0.10 -1.95 0.04 0.01 -0.01 -0.34 0.78 -0.49 0.00
H21 -2.47 -1.41 -0.94 0.01 0.03 0.02 -0.22 -0.09 -0.37 0.01
H22 -0.38 -2.80 -1.13 -0.03 -0.01 -0.02 0.10 1.51 -0.22 0.01
H23 0.41 -1.47 -2.07 0.00 -0.04 0.01 0.84 0.67 -0.74 0.02

Sum of the work: 0.65 eV. Energy above the relaxed shape: 0.62 eV